Binding of pairs of molecules (computed, gas phase, best geometry found, against the relaxed molecules far apart, from a machine-learned potential, ±0.1 kcal/mol)

pair,interaction energy (kcal/mol),closest contact
N[C@@H]1CC[C@@H]1Cl with hydrogen cyanide (C#N),-5.6,N···H 2.08 Å

17
N[C@@H]1CC[C@@H]1Cl and C#N, interaction energy -5.6 kcal/mol
N -1.022 -0.127 -0.932
C 0.351 0.024 -0.487
C 0.465 -0.075 1.051
C 0.476 1.472 1.128
C 0.891 1.473 -0.346
Cl 0.210 2.715 -1.413
H -1.639 0.447 -0.369
H -1.114 0.219 -1.881
H 0.980 -0.641 -1.076
H -0.351 -0.594 1.549
H 1.411 -0.512 1.362
H 1.148 1.954 1.832
H -0.525 1.879 1.254
H 1.970 1.504 -0.470
C -1.091 -3.225 -0.410
N -0.932 -4.333 -0.129
H -1.226 -2.181 -0.663